Bond dissociation enthalpy by substituent (calculated, isolated molecules, 298.15 K, ±0.02 eV)

| substituent | molecule | product | bond dissociation enthalpy (eV) |
| --- | --- | --- | --- |
| H | C#CCOc1ccccc1 | C#CCOc1c[c]ccc1 + [H] | 4.877 |
| methoxy | C#CCOc1cccc(OC)c1 | C#CCOc1c[c]cc(OC)c1 + [H] | 4.880 |
| benzyl | C#CCOc1cccc(Cc2ccccc2)c1 | C#CCOc1c[c]cc(Cc2ccccc2)c1 + [H] | 4.881 |
| acetamido | C#CCOc1cccc(NC(C)=O)c1 | C#CCOc1c[c]cc(NC(C)=O)c1 + [H] | 4.894 |
| cyclopropyl | C#CCOc1cccc(C2CC2)c1 | C#CCOc1c[c]cc(C2CC2)c1 + [H] | 4.880 |
| fluoro | C#CCOc1cccc(F)c1 | C#CCOc1c[c]cc(F)c1 + [H] | 4.899 |
| phenyl | C#CCOc1cccc(-c2ccccc2)c1 | C#CCOc1c[c]cc(-c2ccccc2)c1 + [H] | 4.885 |
| aminomethyl | C#CCOc1cccc(CN)c1 | C#CCOc1c[c]cc(CN)c1 + [H] | 4.884 |
| ethynyl | C#CCOc1cccc(C#C)c1 | C#CCOc1c[c]cc(C#C)c1 + [H] | 4.898 |
| dimethylamino | C#CCOc1cccc(N(C)C)c1 | C#CCOc1c[c]cc(N(C)C)c1 + [H] | 4.863 |
| trifluoromethyl | C#CCOc1cccc(C(F)(F)F)c1 | C#CCOc1c[c]cc(C(F)(F)F)c1 + [H] | 4.914 |
| chloro | C#CCOc1cccc(Cl)c1 | C#CCOc1c[c]cc(Cl)c1 + [H] | 4.895 |
| nitro | C#CCOc1cccc([N+](=O)[O-])c1 | C#CCOc1c[c]cc([N+](=O)[O-])c1 + [H] | 4.922 |
| mercapto | C#CCOc1cccc(S)c1 | C#CCOc1c[c]cc(S)c1 + [H] | 4.883 |
| ethyl | C#CCOc1cccc(CC)c1 | C#CCOc1c[c]cc(CC)c1 + [H] | 4.878 |
| carbamoyl | C#CCOc1cccc(C(N)=O)c1 | C#CCOc1c[c]cc(C(N)=O)c1 + [H] | 4.895 |
| acetoxy | C#CCOc1cccc(OC(C)=O)c1 | C#CCOc1c[c]cc(OC(C)=O)c1 + [H] | 4.901 |
| vinyl | C#CCOc1cccc(C=C)c1 | C#CCOc1c[c]cc(C=C)c1 + [H] | 4.889 |
| cyano | C#CCOc1cccc(C#N)c1 | C#CCOc1c[c]cc(C#N)c1 + [H] | 4.918 |
| methyl | C#CCOc1cccc(C)c1 | C#CCOc1c[c]cc(C)c1 + [H] | 4.873 |

| substituent | molecule | product | bond dissociation enthalpy (eV) |
| --- | --- | --- | --- |
| methyl | Cc1cccc(CN)c1 | Cc1[c]ccc(CN)c1 + [H] | 4.884 |
| ethynyl | C#Cc1cccc(CN)c1 | C#Cc1[c]ccc(CN)c1 + [H] | 4.947 |
| carbamoyl | NCc1cccc(C(N)=O)c1 | NCc1cc[c]c(C(N)=O)c1 + [H] | 4.821 |
| cyano | N#Cc1cccc(CN)c1 | N#Cc1[c]ccc(CN)c1 + [H] | 4.972 |
| vinyl | C=Cc1cccc(CN)c1 | C=Cc1[c]ccc(CN)c1 + [H] | 4.870 |
| methylsulfonyl | CS(=O)(=O)c1cccc(CN)c1 | CS(=O)(=O)c1[c]ccc(CN)c1 + [H] | 4.968 |
| hydroxymethyl | NCc1cccc(CO)c1 | NCc1cc[c]c(CO)c1 + [H] | 4.894 |
| H | NCc1ccccc1 | NCc1cc[c]cc1 + [H] | 4.890 |
| phenyl | NCc1cccc(-c2ccccc2)c1 | NCc1cc[c]c(-c2ccccc2)c1 + [H] | 4.888 |
| carboxy | NCc1cccc(C(=O)O)c1 | NCc1cc[c]c(C(=O)O)c1 + [H] | 4.943 |
| benzyl | NCc1cccc(Cc2ccccc2)c1 | NCc1cc[c]c(Cc2ccccc2)c1 + [H] | 4.894 |
| mercapto | NCc1cccc(S)c1 | NCc1cc[c]c(S)c1 + [H] | 4.899 |
| cyclopropyl | NCc1cccc(C2CC2)c1 | NCc1cc[c]c(C2CC2)c1 + [H] | 4.874 |
| methylthio | CSc1cccc(CN)c1 | CSc1[c]ccc(CN)c1 + [H] | 4.874 |
| dimethylamino | CN(C)c1cccc(CN)c1 | CN(C)c1[c]ccc(CN)c1 + [H] | 4.827 |
| methoxycarbonyl | COC(=O)c1cccc(CN)c1 | COC(=O)c1[c]ccc(CN)c1 + [H] | 4.936 |
| isopropyl | CC(C)c1cccc(CN)c1 | CC(C)c1[c]ccc(CN)c1 + [H] | 4.866 |
| nitro | NCc1cccc([N+](=O)[O-])c1 | NCc1cc[c]c([N+](=O)[O-])c1 + [H] | 5.016 |
| bromo | NCc1cccc(Br)c1 | NCc1cc[c]c(Br)c1 + [H] | 4.954 |
| hydroxy | NCc1cccc(O)c1 | NCc1cc[c]c(O)c1 + [H] | 4.940 |

| substituent | molecule | product | bond dissociation enthalpy (eV) |
| --- | --- | --- | --- |
| amino | Nc1ccc(C=O)[nH]1 | NC1=CC=C(C=O)[N]1 + [H] | 3.579 |
| cyano | N#Cc1ccc(C=O)[nH]1 | N#CC1=CC=C(C=O)[N]1 + [H] | 4.308 |
| methoxy | COc1ccc(C=O)[nH]1 | COC1=CC=C(C=O)[N]1 + [H] | 3.702 |
| aminomethyl | NCc1ccc(C=O)[nH]1 | NCC1=CC=C(C=O)[N]1 + [H] | 4.220 |
| H | O=Cc1ccc[nH]1 | O=CC1=CC=C[N]1 + [H] | 4.299 |
| methylthio | CSc1ccc(C=O)[nH]1 | CSC1=CC=C(C=O)[N]1 + [H] | 3.871 |
| benzyl | O=Cc1ccc(Cc2ccccc2)[nH]1 | O=CC1=CC=C(Cc2ccccc2)[N]1 + [H] | 4.167 |
| phenyl | O=Cc1ccc(-c2ccccc2)[nH]1 | O=CC1=CC=C(c2ccccc2)[N]1 + [H] | 3.995 |
| hydroxy | O=Cc1ccc(O)[nH]1 | O=CC1=CC=C(O)[N]1 + [H] | 3.692 |
| ethyl | CCc1ccc(C=O)[nH]1 | CCC1=CC=C(C=O)[N]1 + [H] | 4.165 |
| acetyl | CC(=O)c1ccc(C=O)[nH]1 | CC(=O)C1=CC=C(C=O)[N]1 + [H] | 4.360 |
| methoxycarbonyl | COC(=O)c1ccc(C=O)[nH]1 | COC(=O)C1=CC=C(C=O)[N]1 + [H] | 4.459 |
| fluoro | O=Cc1ccc(F)[nH]1 | O=CC1=CC=C(F)[N]1 + [H] | 3.919 |
| hydroxymethyl | O=Cc1ccc(CO)[nH]1 | O=CC1=CC=C(CO)[N]1 + [H] | 4.127 |
| formyl | O=Cc1ccc(C=O)[nH]1 | O=CC1=CC=C(C=O)[N]1 + [H] | 4.382 |
| tert-butyl | CC(C)(C)c1ccc(C=O)[nH]1 | CC(C)(C)C1=CC=C(C=O)[N]1 + [H] | 4.159 |
| trifluoromethyl | O=Cc1ccc(C(F)(F)F)[nH]1 | O=CC1=CC=C(C(F)(F)F)[N]1 + [H] | 4.340 |
| acetamido | CC(=O)Nc1ccc(C=O)[nH]1 | CC(=O)NC1=CC=C(C=O)[N]1 + [H] | 3.846 |
| dimethylamino | CN(C)c1ccc(C=O)[nH]1 | CN(C)C1=CC=C(C=O)[N]1 + [H] | 3.479 |
| isopropyl | CC(C)c1ccc(C=O)[nH]1 | CC(C)C1=CC=C(C=O)[N]1 + [H] | 4.158 |